Geometry and vibrations, calculated (gas phase, Å, at the energy minimum)

NC[C@@H]1CO[C@H](C(N)=O)C1, C6H12N2O2

22
NC[C@@H]1CO[C@H](C(N)=O)C1
N 2.282 -1.289 1.870
H 2.992 -1.004 2.531
H -1.181 2.410 -3.217
H -2.313 -0.554 -0.864
H -0.530 1.334 0.660
C -0.933 0.322 0.582
H -0.344 0.893 -2.988
H 1.624 0.657 1.568
N -0.964 1.608 -2.654
H -1.742 0.229 1.301
C -1.736 1.348 -1.577
H 1.433 0.090 -0.800
O -2.618 2.080 -1.169
C -1.407 0.053 -0.852
H 1.295 -1.679 -0.859
H 0.681 -0.186 2.792
O -0.370 -0.683 -1.502
H -0.246 -1.675 1.014
C 0.186 -0.699 0.772
C 0.762 -0.762 -0.632
C 1.195 -0.312 1.832
H 1.933 -2.183 2.192

Frequencies (harmonic, cm-1): 15, 52, 110, 128, 215, 216, 256, 301, 356, 419, 427, 460, 526, 596, 650, 677, 744, 836, 847, 897, 945, 954, 974, 1028, 1040, 1077, 1095, 1112, 1127, 1160, 1187, 1217, 1271, 1280, 1313, 1327, 1346, 1353, 1363, 1403, 1411, 1438, 1501, 1517, 1528, 1598, 1661, 1768, 2988, 2996, 3026, 3054, 3064, 3067, 3135, 3142, 3501, 3588, 3597, 3740
Zero-point energy: 119.5 kcal/mol
Entropy at 298.15 K (vibrations below 60 cm^-1 counted as 60): 419.3 J/(mol K)
Rotational constants (GHz): 3.128, 0.712, 0.647

NC[C@@H]1CO[C@@H](C2CC2)C1, C8H15NO

25
NC[C@@H]1CO[C@@H](C2CC2)C1
H 1.960 -0.683 -0.664
C 0.199 -0.722 0.639
C 0.584 0.999 -0.992
H 1.480 1.794 0.783
H 1.774 3.956 -0.018
N 1.228 3.328 -0.591
C 0.892 -0.470 -0.706
H -1.656 -3.258 2.171
H -2.291 -1.484 -0.284
C 1.561 1.936 -0.296
H -1.964 -3.280 -0.339
H -1.982 -1.458 2.164
H -1.562 0.730 -1.104
H 2.583 1.662 -0.585
C -0.425 -2.090 0.738
O -0.790 0.303 0.775
H 0.290 -2.899 0.658
H -1.069 2.125 -0.113
H 0.580 1.212 -2.063
C -0.813 1.109 -0.402
H 0.906 -0.596 1.465
C -1.597 -2.320 1.641
H 1.450 3.544 -1.554
H 0.444 -1.105 -1.470
C -1.781 -2.334 0.146

Frequencies (harmonic, cm-1): 51, 76, 100, 157, 194, 234, 255, 263, 343, 408, 486, 570, 654, 721, 784, 804, 820, 834, 882, 897, 920, 947, 949, 968, 1018, 1046, 1050, 1063, 1080, 1084, 1108, 1119, 1136, 1167, 1181, 1204, 1221, 1232, 1257, 1283, 1307, 1339, 1357, 1370, 1386, 1395, 1421, 1434, 1461, 1494, 1514, 1516, 1529, 1661, 2983, 3004, 3010, 3047, 3058, 3075, 3106, 3123, 3147, 3149, 3155, 3236, 3249, 3505, 3592
Zero-point energy: 141.8 kcal/mol
Entropy at 298.15 K (vibrations below 60 cm^-1 counted as 60): 413.5 J/(mol K)
Rotational constants (GHz): 3.713, 0.714, 0.686

NC[C@@H]1CO[C@H](C2CC2)C1, C8H15NO

25
NC[C@@H]1CO[C@H](C2CC2)C1
H 2.132 2.961 0.153
H 3.348 2.294 -1.027
O -0.353 1.103 -0.712
H 0.625 -1.425 0.195
C 2.673 2.099 -0.208
H 0.247 -0.841 1.813
C -1.707 -1.796 -0.640
H -1.161 -1.575 -1.560
H 3.996 0.526 0.648
H -2.056 -0.833 1.237
N -3.133 -1.836 -0.955
C 0.551 0.728 0.319
H 0.443 1.434 1.157
H 2.163 0.098 -0.998
H -2.318 0.680 -1.091
H -3.655 -2.182 -0.160
H -1.317 -2.746 -0.253
H -1.995 1.405 0.503
H 2.786 1.208 1.824
C -1.631 0.695 -0.249
C -1.415 -0.693 0.365
C 0.076 -0.664 0.753
H -3.313 -2.473 -1.719
C 3.062 1.046 0.792
C 1.953 0.786 -0.189

Frequencies (harmonic, cm-1): 26, 68, 132, 155, 188, 233, 246, 294, 349, 422, 446, 492, 628, 712, 780, 821, 834, 850, 871, 913, 935, 937, 961, 1003, 1028, 1036, 1052, 1068, 1074, 1095, 1114, 1129, 1136, 1175, 1201, 1213, 1224, 1248, 1267, 1287, 1295, 1335, 1340, 1350, 1376, 1386, 1425, 1461, 1474, 1498, 1514, 1521, 1526, 1659, 2949, 2981, 2995, 3045, 3047, 3066, 3112, 3133, 3144, 3150, 3163, 3231, 3244, 3504, 3591
Zero-point energy: 141.8 kcal/mol
Entropy at 298.15 K (vibrations below 60 cm^-1 counted as 60): 413.7 J/(mol K)
Rotational constants (GHz): 3.741, 0.649, 0.609

NC[C@@H]1CO[C@@H](C=O)C1, C6H11NO2

20
NC[C@@H]1CO[C@@H](C=O)C1
H -2.537 2.025 1.841
H 1.667 -2.969 -0.649
C -0.408 0.124 0.136
C 1.553 -0.769 -0.850
H 0.798 1.205 -1.290
H 1.083 0.965 1.450
H -2.625 0.419 1.641
O 0.650 -2.455 -2.316
H -0.698 2.221 0.380
H -0.131 -0.106 -2.042
O 1.719 -0.800 0.564
C 0.413 0.194 -1.150
H -1.011 -0.791 0.123
C 0.689 -0.020 1.180
C -1.312 1.317 0.359
N -1.983 1.201 1.653
H -2.000 1.412 -0.488
C 1.265 -2.185 -1.314
H 2.494 -0.459 -1.315
H 0.374 -0.529 2.086

Frequencies (harmonic, cm-1): 37, 88, 106, 132, 177, 243, 276, 370, 425, 430, 565, 616, 700, 838, 846, 893, 911, 952, 962, 997, 1035, 1070, 1086, 1108, 1134, 1157, 1180, 1214, 1266, 1296, 1300, 1322, 1352, 1354, 1368, 1397, 1410, 1438, 1495, 1517, 1530, 1661, 1780, 2952, 2989, 3011, 3022, 3027, 3058, 3064, 3131, 3134, 3502, 3589
Zero-point energy: 108.0 kcal/mol
Entropy at 298.15 K (vibrations below 60 cm^-1 counted as 60): 399.7 J/(mol K)
Rotational constants (GHz): 3.273, 0.961, 0.850